Calculated positions (Å), molecules relaxed and distorted. Atoms in the order of the SMILES, hydrogens last

CC(C)(C)[C@@H]1CC[C@@H](O)CC1:

0.524 eV higher:
Positions:
C1 -1.397 0.475 1.967
C2 -0.035 0.904 1.420
C3 1.036 0.577 2.463
C4 -0.042 2.423 1.226
C5 0.309 0.206 0.081
C6 -0.655 0.548 -1.059
C7 -0.217 -0.089 -2.376
C8 -0.100 -1.596 -2.243
O9 0.318 -2.172 -3.521
C10 0.861 -1.949 -1.131
C11 0.430 -1.317 0.189
H12 -2.204 0.722 1.278
H13 -1.433 -0.595 2.169
H14 -1.597 0.995 2.907
H15 2.033 0.815 2.087
H16 0.871 1.165 3.367
H17 1.022 -0.473 2.748
H18 -0.155 2.921 2.189
H19 -0.863 2.750 0.590
H20 0.894 2.763 0.780
H21 1.298 0.586 -0.210
H22 -0.729 1.626 -1.194
H23 -1.657 0.189 -0.806
H24 -0.927 0.163 -3.170
H25 0.759 0.302 -2.677
H26 -1.089 -2.007 -1.997
H27 -0.190 -1.947 -4.157
H28 0.927 -3.034 -1.038
H29 1.853 -1.588 -1.414
H30 -0.536 -1.738 0.486
H31 1.145 -1.594 0.963

Relaxed:
Positions:
C1 -1.397 0.475 1.967
C2 -0.035 0.904 1.420
C3 1.036 0.577 2.463
C4 -0.042 2.423 1.226
C5 0.309 0.206 0.081
C6 -0.655 0.548 -1.059
C7 -0.217 -0.089 -2.376
C8 -0.100 -1.596 -2.243
O9 0.387 -2.203 -3.434
C10 0.861 -1.949 -1.131
C11 0.430 -1.317 0.189
H12 -2.204 0.722 1.278
H13 -1.433 -0.595 2.169
H14 -1.597 0.995 2.907
H15 2.033 0.815 2.087
H16 0.871 1.165 3.367
H17 1.022 -0.473 2.748
H18 -0.155 2.921 2.189
H19 -0.863 2.750 0.590
H20 0.894 2.763 0.780
H21 1.298 0.586 -0.210
H22 -0.729 1.626 -1.194
H23 -1.657 0.189 -0.806
H24 -0.927 0.163 -3.170
H25 0.759 0.302 -2.677
H26 -1.089 -2.007 -1.997
H27 -0.190 -1.947 -4.157
H28 0.927 -3.034 -1.038
H29 1.853 -1.588 -1.414
H30 -0.536 -1.738 0.486
H31 1.145 -1.594 0.963

C[S@](=O)[C@@H]1CC[C@@H]([Si](C)(C)C)C1:

0.447 eV higher:
Positions:
C1 0.011 2.811 3.502
S2 0.335 2.683 1.775
O3 -0.413 3.793 1.157
C4 -0.664 1.196 1.526
C5 0.038 -0.027 2.171
C6 0.196 -1.099 1.055
C7 0.308 -0.188 -0.197
Si8 0.271 -1.153 -1.824
C9 -1.477 -1.970 -2.016
C10 1.542 -2.489 -1.871
C11 0.507 0.056 -3.234
C12 -0.726 0.897 0.008
H13 0.369 1.949 4.085
H14 0.558 3.719 3.882
H15 -1.053 2.949 3.688
H16 -1.655 1.430 1.969
H17 -0.555 -0.424 3.014
H18 1.042 0.261 2.576
H19 -0.723 -1.650 0.967
H20 1.008 -1.743 1.197
H21 1.322 0.289 -0.155
H22 -1.645 -2.631 -1.209
H23 -1.489 -2.487 -2.944
H24 -2.253 -1.165 -2.049
H25 1.370 -3.225 -1.048
H26 1.553 -2.983 -2.816
H27 2.558 -2.067 -1.735
H28 0.521 -0.406 -4.181
H29 -0.243 0.874 -3.261
H30 1.476 0.586 -3.128
H31 -0.598 1.714 -0.620
H32 -1.742 0.500 -0.213

Relaxed:
Positions:
C1 0.030 2.830 3.533
S2 0.337 2.676 1.768
O3 -0.383 3.802 1.126
C4 -0.655 1.180 1.522
C5 0.029 -0.033 2.183
C6 0.188 -1.068 1.060
C7 0.349 -0.215 -0.206
Si8 0.238 -1.137 -1.839
C9 -1.450 -1.923 -2.018
C10 1.549 -2.470 -1.866
C11 0.524 0.070 -3.235
C12 -0.710 0.872 0.014
H13 0.415 1.961 4.062
H14 0.544 3.728 3.866
H15 -1.043 2.938 3.679
H16 -1.638 1.410 1.931
H17 -0.537 -0.406 3.036
H18 1.021 0.249 2.548
H19 -0.720 -1.673 0.985
H20 1.024 -1.745 1.235
H21 1.338 0.261 -0.166
H22 -1.664 -2.618 -1.205
H23 -1.503 -2.485 -2.952
H24 -2.245 -1.176 -2.041
H25 1.381 -3.207 -1.079
H26 1.552 -2.999 -2.820
H27 2.544 -2.046 -1.718
H28 0.504 -0.433 -4.203
H29 -0.241 0.848 -3.249
H30 1.493 0.560 -3.135
H31 -0.566 1.768 -0.590
H32 -1.704 0.482 -0.221

O=Cc1cc(C(=O)O)on1:

Relaxed:
Positions:
O1 0.437 0.596 3.434
C2 0.054 1.314 2.543
C3 -0.053 0.843 1.147
C4 0.233 -0.438 0.610
C5 -0.043 -0.277 -0.706
C6 0.050 -1.244 -1.817
O7 0.406 -2.381 -1.656
O8 -0.298 -0.710 -2.992
O9 -0.461 0.981 -0.957
N10 -0.464 1.683 0.221
H11 -0.237 2.360 2.707
H12 0.581 -1.318 1.116
H13 -0.205 -1.411 -3.650

1.890 eV higher:
Positions:
O1 0.446 0.631 3.466
C2 0.032 1.339 2.573
C3 -0.097 0.807 1.068
C4 0.218 -0.373 0.574
C5 -0.019 -0.250 -0.734
C6 0.076 -1.218 -1.785
O7 0.459 -2.360 -1.663
O8 -0.288 -0.752 -3.090
O9 -0.437 1.032 -0.940
N10 -0.449 1.646 0.254
H11 -0.225 2.381 2.699
H12 0.592 -1.227 1.068
H13 -0.252 -1.367 -3.618

C=C(CO/C=C/c1ccc(Cl)cc1)C(F)(F)F:

Relaxed:
Positions:
C1 0.900 -1.501 -4.034
C2 1.633 -1.403 -2.931
C3 1.156 -0.830 -1.631
O4 -0.206 -0.492 -1.755
C5 -0.795 0.019 -0.647
C6 -0.223 0.262 0.538
C7 -0.955 0.814 1.685
C8 -2.339 0.672 1.839
C9 -2.999 1.225 2.926
C10 -2.273 1.920 3.885
Cl11 -3.093 2.601 5.249
C12 -0.898 2.059 3.770
C13 -0.251 1.504 2.675
C14 3.052 -1.885 -2.900
F15 3.481 -2.324 -4.080
F16 3.201 -2.888 -2.020
F17 3.885 -0.907 -2.508
H18 -0.123 -1.158 -4.038
H19 1.312 -1.925 -4.936
H20 1.744 0.057 -1.376
H21 1.290 -1.561 -0.827
H22 -1.836 0.231 -0.841
H23 0.835 0.091 0.684
H24 -2.907 0.102 1.119
H25 -4.067 1.107 3.042
H26 -0.346 2.594 4.529
H27 0.821 1.618 2.582

11.437 eV higher:
Positions:
C1 1.007 -1.513 -4.034
C2 1.760 -1.426 -3.011
C3 1.209 -0.867 -1.499
O4 -0.058 -0.541 -1.761
C5 -0.819 -0.090 -0.674
C6 -0.103 0.317 0.484
C7 -0.963 0.723 1.787
C8 -2.201 0.556 1.874
C9 -3.205 1.223 2.917
C10 -2.402 1.801 3.896
Cl11 -2.915 2.566 5.151
C12 -0.874 1.955 3.690
C13 -0.136 1.456 2.628
C14 3.062 -1.806 -3.126
F15 3.396 -2.350 -4.069
F16 3.253 -2.922 -1.929
F17 3.879 -0.963 -2.416
H18 -0.247 -1.254 -4.138
H19 1.279 -1.996 -5.023
H20 1.634 0.028 -1.343
H21 1.317 -1.500 -0.866
H22 -1.826 0.179 -0.710
H23 0.959 0.066 0.830
H24 -2.923 0.034 1.138
H25 -3.992 1.030 3.000
H26 -0.336 2.661 4.572
H27 0.809 1.646 2.710

C#C/C=C/N[C@H](C=C)[S@@](C)=O:

Relaxed:
Positions:
C1 -0.764 2.384 3.903
C2 -0.606 1.848 2.830
C3 -0.424 1.246 1.557
C4 -0.251 -0.087 1.427
N5 -0.007 -0.755 0.260
C6 0.113 -0.114 -1.004
C7 -1.169 0.207 -1.715
C8 -2.373 -0.117 -1.255
S9 1.075 -1.291 -2.064
C10 2.666 -1.020 -1.277
O11 0.625 -2.639 -1.627
H12 -0.903 2.848 4.847
H13 -0.444 1.891 0.690
H14 -0.282 -0.720 2.303
H15 -0.083 -1.762 0.225
H16 0.732 0.785 -0.916
H17 -1.061 0.731 -2.658
H18 -2.491 -0.628 -0.310
H19 -3.265 0.134 -1.809
H20 3.338 -1.771 -1.683
H21 3.024 -0.022 -1.524
H22 2.552 -1.148 -0.203

1.449 eV higher:
Positions:
C1 -0.817 2.346 3.865
C2 -0.580 1.807 2.847
C3 -0.387 1.305 1.525
C4 -0.299 -0.077 1.477
N5 -0.033 -0.735 0.241
C6 0.083 -0.162 -0.997
C7 -1.158 0.238 -1.722
C8 -2.389 -0.120 -1.276
S9 1.105 -1.266 -2.132
C10 2.664 -1.013 -1.297
O11 0.652 -2.598 -1.618
H12 -0.917 2.747 4.874
H13 -0.361 1.819 0.686
H14 -0.381 -0.627 2.242
H15 -0.085 -1.788 0.253
H16 0.771 0.782 -0.908
H17 -1.084 0.674 -2.656
H18 -2.476 -0.634 -0.284
H19 -3.294 0.137 -1.809
H20 3.317 -1.760 -1.621
H21 3.050 0.020 -1.527
H22 2.577 -1.140 -0.169

COC(=O)CC(=O)/C=C(\O)C(N)=O:

0.504 eV higher:
Positions:
C1 0.703 4.283 0.103
O2 0.947 2.978 -0.358
C3 1.433 2.129 0.583
O4 1.680 2.497 1.731
C5 1.513 0.684 0.101
C6 0.240 -0.021 0.186
O7 -0.769 0.496 0.680
C8 0.174 -1.405 -0.261
C9 -0.937 -2.123 -0.167
O10 -2.057 -1.624 0.353
C11 -0.982 -3.499 -0.618
N12 -2.163 -4.113 -0.473
O13 -0.007 -4.096 -1.143
H14 0.383 4.840 -0.799
H15 1.637 4.750 0.454
H16 -0.016 4.304 0.845
H17 1.823 0.796 -0.981
H18 2.305 0.219 0.657
H19 1.054 -1.806 -0.670
H20 -1.864 -0.719 0.613
H21 -2.921 -3.639 -0.044
H22 -2.253 -5.074 -0.756

Relaxed:
Positions:
C1 0.708 4.313 0.095
O2 0.941 2.970 -0.351
C3 1.414 2.151 0.596
O4 1.686 2.494 1.715
C5 1.547 0.746 0.075
C6 0.239 -0.005 0.196
O7 -0.756 0.539 0.679
C8 0.215 -1.377 -0.270
C9 -0.923 -2.101 -0.170
O10 -2.062 -1.639 0.339
C11 -0.967 -3.529 -0.645
N12 -2.166 -4.124 -0.480
O13 0.012 -4.064 -1.130
H14 0.354 4.851 -0.777
H15 1.631 4.749 0.470
H16 -0.038 4.317 0.883
H17 1.853 0.745 -0.970
H18 2.302 0.221 0.658
H19 1.085 -1.847 -0.698
H20 -1.877 -0.703 0.605
H21 -2.928 -3.626 -0.059
H22 -2.269 -5.081 -0.760